Bond strengths, calculated (gas phase, 298.15 K, from a machine-learned potential, ±0.6 kcal/mol):

C=CC(OC(=O)CCCO)N(C)C

{"bond": "C-C", "radicals_formed": "[CH]=C (vinyl radical) + CN(C)[CH]OC(=O)CCCO", "bond_dissociation_enthalpy_kcal_per_mol": 97.9}
{"bond": "C-O", "radicals_formed": "C=C[CH]N(C)C + [O]C(=O)CCCO", "bond_dissociation_enthalpy_kcal_per_mol": 74.7}
{"bond": "C-O", "radicals_formed": "C=CC([O])N(C)C + O=[C]CCCO", "bond_dissociation_enthalpy_kcal_per_mol": 101.7}
{"bond": "C-C", "radicals_formed": "C=CC(O[C]=O)N(C)C + [CH2]CCO", "bond_dissociation_enthalpy_kcal_per_mol": 94.0}
{"bond": "C-C", "radicals_formed": "[CH2]C(=O)OC(C=C)N(C)C + [CH2]CO", "bond_dissociation_enthalpy_kcal_per_mol": 88.4}
{"bond": "C-C", "radicals_formed": "[CH2]CC(=O)OC(C=C)N(C)C + [CH2]O", "bond_dissociation_enthalpy_kcal_per_mol": 88.6}
{"bond": "C-O", "radicals_formed": "[CH2]CCC(=O)OC(C=C)N(C)C + [OH] (hydroxyl radical)", "bond_dissociation_enthalpy_kcal_per_mol": 96.3}
{"bond": "C-N", "radicals_formed": "C=C[CH]OC(=O)CCCO + C[N]C", "bond_dissociation_enthalpy_kcal_per_mol": 69.7}
{"bond": "C-N", "radicals_formed": "C=CC([N]C)OC(=O)CCCO + [CH3] (methyl radical)", "bond_dissociation_enthalpy_kcal_per_mol": 84.1}
{"bond": "C-H", "radicals_formed": "[CH]=CC(OC(=O)CCCO)N(C)C + [H] (hydrogen atom)", "bond_dissociation_enthalpy_kcal_per_mol": 112.1}
{"bond": "C-H", "radicals_formed": "C=[C]C(OC(=O)CCCO)N(C)C + [H] (hydrogen atom)", "bond_dissociation_enthalpy_kcal_per_mol": 110.0}
{"bond": "C-H", "radicals_formed": "C=C[C](OC(=O)CCCO)N(C)C + [H] (hydrogen atom)", "bond_dissociation_enthalpy_kcal_per_mol": 84.7}
{"bond": "C-H", "radicals_formed": "C=CC(OC(=O)[CH]CCO)N(C)C + [H] (hydrogen atom)", "bond_dissociation_enthalpy_kcal_per_mol": 94.3}
{"bond": "C-H", "radicals_formed": "C=CC(OC(=O)C[CH]CO)N(C)C + [H] (hydrogen atom)", "bond_dissociation_enthalpy_kcal_per_mol": 99.9}
{"bond": "C-H", "radicals_formed": "C=CC(OC(=O)CC[CH]O)N(C)C + [H] (hydrogen atom)", "bond_dissociation_enthalpy_kcal_per_mol": 93.7}
{"bond": "O-H", "radicals_formed": "C=CC(OC(=O)CCC[O])N(C)C + [H] (hydrogen atom)", "bond_dissociation_enthalpy_kcal_per_mol": 106.7}
{"bond": "C-H", "radicals_formed": "[CH2]N(C)C(C=C)OC(=O)CCCO + [H] (hydrogen atom)", "bond_dissociation_enthalpy_kcal_per_mol": 94.8}

O=C(O)c1nc(O)ns1

{"bond": "C-O", "radicals_formed": "O=[C]c1nc(O)ns1 + [OH] (hydroxyl radical)", "bond_dissociation_enthalpy_kcal_per_mol": 110.8}
{"bond": "C-C", "radicals_formed": "O=[C]O + Oc1n[c]sn1", "bond_dissociation_enthalpy_kcal_per_mol": 103.4}
{"bond": "C-O", "radicals_formed": "O=C(O)c1n[c]ns1 + [OH] (hydroxyl radical)", "bond_dissociation_enthalpy_kcal_per_mol": 118.7}
{"bond": "O-H", "radicals_formed": "[O]C(=O)c1nc(O)ns1 + [H] (hydrogen atom)", "bond_dissociation_enthalpy_kcal_per_mol": 113.2}
{"bond": "O-H", "radicals_formed": "[O]c1nsc(C(=O)O)n1 + [H] (hydrogen atom)", "bond_dissociation_enthalpy_kcal_per_mol": 94.8}

C#Cc1ccc2ccc(C(C)(C)C)cc2n1

{"bond": "C-C", "radicals_formed": "[C]#C + CC(C)(C)c1ccc2cc[c]nc2c1", "bond_dissociation_enthalpy_kcal_per_mol": 132.1}
{"bond": "C-C", "radicals_formed": "C#Cc1ccc2cc[c]cc2n1 + C[C](C)C (tert-butyl radical)", "bond_dissociation_enthalpy_kcal_per_mol": 99.3}
{"bond": "C-C", "radicals_formed": "C#Cc1ccc2ccc([C](C)C)cc2n1 + [CH3] (methyl radical)", "bond_dissociation_enthalpy_kcal_per_mol": 75.4}
{"bond": "C-H", "radicals_formed": "[C]#Cc1ccc2ccc(C(C)(C)C)cc2n1 + [H] (hydrogen atom)", "bond_dissociation_enthalpy_kcal_per_mol": 132.2}
{"bond": "C-H", "radicals_formed": "C#Cc1[c]cc2ccc(C(C)(C)C)cc2n1 + [H] (hydrogen atom)", "bond_dissociation_enthalpy_kcal_per_mol": 114.0}
{"bond": "C-H", "radicals_formed": "C#Cc1c[c]c2ccc(C(C)(C)C)cc2n1 + [H] (hydrogen atom)", "bond_dissociation_enthalpy_kcal_per_mol": 112.6}
{"bond": "C-H", "radicals_formed": "C#Cc1ccc2[c]cc(C(C)(C)C)cc2n1 + [H] (hydrogen atom)", "bond_dissociation_enthalpy_kcal_per_mol": 112.6}
{"bond": "C-H", "radicals_formed": "C#Cc1ccc2c[c]c(C(C)(C)C)cc2n1 + [H] (hydrogen atom)", "bond_dissociation_enthalpy_kcal_per_mol": 111.6}
{"bond": "C-H", "radicals_formed": "C#Cc1ccc2ccc(C([CH2])(C)C)cc2n1 + [H] (hydrogen atom)", "bond_dissociation_enthalpy_kcal_per_mol": 102.2}
{"bond": "C-H", "radicals_formed": "C#Cc1ccc2ccc(C(C)(C)C)[c]c2n1 + [H] (hydrogen atom)", "bond_dissociation_enthalpy_kcal_per_mol": 113.8}